Bond dissociation enthalpies, computed (isolated molecules, 298.15 K, ±0.5 kcal/mol):

CC(=O)Cn1cccn1:

bond: radicals formed, bond dissociation enthalpy (kcal/mol)
C-H: CC(=O)Cn1c[c]cn1 + [H], 120.6
C-H: CC(=O)Cn1[c]ccn1 + [H], 119.7
C-H: CC(=O)Cn1cc[c]n1 + [H], 117.6
C-H: [CH2]C(=O)Cn1cccn1 + [H], 95.8
C-N: [CH2]C(C)=O + C1=C[N]N=C1, 89.2
C-H: CC(=O)[CH]n1cccn1 + [H], 87.9
C-C: [CH3] + O=[C]Cn1cccn1, 86.7
C-C: C[C]=O + [CH2]n1cccn1, 76.4

CC(=O)N1CCC1:

C-H: CC(=O)N1C[CH]C1 + [H], 101.8
C-H: [CH2]C(=O)N1CCC1 + [H], 98.2
C-H: CC(=O)N1[CH]CC1 + [H], 93.0
C-N: C[C]=O + C1C[N]C1, 91.5
C-C: [CH3] + O=[C]N1CCC1, 87.9

CC(=O)NC1(C)CCC1:

N-H: CC(=O)[N]C1(C)CCC1 + [H], 106.8
C-H: [CH2]C1(NC(C)=O)CCC1 + [H], 102.4
C-H: CC(=O)NC1(C)[CH]CC1 + [H], 101.1
C-H: CC(=O)NC1(C)C[CH]C1 + [H], 100.2
C-H: [CH2]C(=O)NC1(C)CCC1 + [H], 98.3
C-N: CC([NH])=O + C[C]1CCC1, 97.0
C-N: C[C]=O + CC1([NH])CCC1, 95.4
C-C: [CH3] + CC1(N[C]=O)CCC1, 87.2
C-C: CC(=O)N[C]1CCC1 + [CH3], 86.5

CC(=O)NC1CCCS1:

N-H: CC(=O)[N]C1CCCS1 + [H], 105.0
C-H: CC(=O)NC1[CH]CCS1 + [H], 100.5
C-H: CC(=O)NC1C[CH]CS1 + [H], 99.1
C-H: [CH2]C(=O)NC1CCCS1 + [H], 98.4
C-N: C[C]=O + [NH]C1CCCS1, 94.6
C-H: CC(=O)NC1CC[CH]S1 + [H], 92.5
C-H: CC(=O)N[C]1CCCS1 + [H], 91.8
C-N: CC([NH])=O + [CH]1CCCS1, 89.1
C-C: [CH3] + O=[C]NC1CCCS1, 88.3